## Deprotonation enthalpies of C#CC1CCCC1[N+](=O)[O-] (calculated, gas phase, 298.15 K, machine-learned potential, ±0.02 eV)

{"ion_formed": "C#CC1CCC[C-]1[N+](=O)[O-]", "atom": "C", "deprotonation_enthalpy_ev": 15.261}
{"ion_formed": "[C-]#CC1CCCC1[N+](=O)[O-]", "atom": "C", "deprotonation_enthalpy_ev": 15.959}